Isomers (calculated, gas phase, 298.15 K)

C8H12O5 (±1 kJ/mol):

isomer	relative enthalpy (kJ/mol)
CC(=O)OCOC(=O)/C=C\CCO	0.0
CC(=O)OCOC(=O)/C=C/CCO	2.3

C6H9BrO (±1.5 kJ/mol):

isomer	relative enthalpy (kJ/mol)
CC/C=C/C(=O)CBr	0.0
C=C(C)/C=C(\O)CBr	26.2
O=C[C@H](CBr)C1CC1	55.1
C=C(Br)CO/C=C\C	96.2
C#CCC[C@H](Br)OC	139.8
COC[C@H]1C=C(Br)C1	141.1

C17H29NO4 (±1.3 kJ/mol):

isomer	relative enthalpy (kJ/mol)
OC[C@H]1CO[C@@H]2O[C@H](NCC3CCC3)C[C@@H]2[C@H]1OC1CCC1	0.0
OC[C@H]1CO[C@H]2O[C@@H](NCC3CCC3)C[C@H]2[C@H]1OC1CCC1	10.8
OC[C@H]1CO[C@H]2O[C@H](NCC3CCC3)C[C@@H]2[C@@H]1OC1CCC1	32.6
OC[C@H]1CO[C@H]2O[C@@H](NCC3CCC3)C[C@@H]2[C@H]1OC1CCC1	37.0

C7H16N6OSSi (±1.1 kJ/mol):

isomer	relative enthalpy (kJ/mol)
C[Si](C)(C)[C@H](N)N(C/C=N/O)c1nnns1	0.0
C[Si](C)(C)[C@H](N)N(C/C=N\O)c1nnns1	3.2

C13H15FNOPS3 (±1.3 kJ/mol):

isomer	relative enthalpy (kJ/mol)
CP(C)[C@]1(C#Cc2ccsn2)CO[C@]2(S)C[C@H](F)S[C@H]12	0.0
CP(C)[C@]1(C#Cc2ccsn2)CO[C@]2(S)C[C@@H](F)S[C@H]12	6.4
CP(C)[C@]1(C#Cc2ccsn2)CO[C@]2(S)C[C@H](F)S[C@@H]12	48.1
CP(C)[C@]1(C#Cc2ccsn2)CO[C@]2(S)C[C@@H](F)S[C@@H]12	55.5

C12H18N2O (±3 kJ/mol):

isomer	relative enthalpy (kJ/mol)
CC(C)(C)CNc1cccc(C(N)=O)c1	0.0
CC(C)(C)c1cccc(NCC(N)=O)c1	1.0
CC(=O)Nc1cccc(NCC(C)C)c1	18.2
CC(=O)Nc1cccc([C@H](C)CCN)c1	21.7
CC(C)(C)[C@H]1c2[nH]cnc2CC[C@@H]1C=O	64.3
CCc1cc(N)cc2c1OC[C@H](CN)C2	71.9
C#C[C@H]1CC[C@H]2[C@H](CCCN2C(N)=O)C1	134.0
C=Cc1cc(C(C)C)c(OCCC)nn1	211.8